Computed bond dissociation enthalpies (gas phase, 298.15 K, ±0.02 eV):

NC(=O)COC(=O)C(N)F

| bond | radicals formed | bond dissociation enthalpy (eV) |
| --- | --- | --- |
| N-H | [NH]C(=O)COC(=O)C(N)F + [H] | 4.925 |
| N-H | [NH]C(F)C(=O)OCC(N)=O + [H] | 4.563 |
| C-N | [NH2] + NC(F)C(=O)OC[C]=O | 4.346 |
| C-O | NC(=O)C[O] + NC(F)[C]=O | 4.251 |
| C-F | N[CH]C(=O)OCC(N)=O + [F] | 4.193 |
| C-H | NC(=O)[CH]OC(=O)C(N)F + [H] | 4.057 |
| C-C | NC(=O)CO[C]=O + N[CH]F | 3.902 |
| C-N | NC(=O)COC(=O)[CH]F + [NH2] | 3.817 |
| C-H | N[C](F)C(=O)OCC(N)=O + [H] | 3.780 |
| C-O | [CH2]C(N)=O + NC(F)C([O])=O | 3.776 |
| C-C | N[C]=O + [CH2]OC(=O)C(N)F | 3.723 |

CS(=O)(=O)C(CF)C(=O)NCCl

| bond | radicals formed | bond dissociation enthalpy (eV) |
| --- | --- | --- |
| N-H | CS(=O)(=O)C(CF)C(=O)[N]CCl + [H] | 4.931 |
| C-F | [CH2]C(C(=O)NCCl)S(C)(=O)=O + [F] | 4.746 |
| C-H | [CH2]S(=O)(=O)C(CF)C(=O)NCCl + [H] | 4.574 |
| C-N | CS(=O)(=O)C([C]=O)CF + [NH]CCl | 4.417 |
| C-H | CS(=O)(=O)C([CH]F)C(=O)NCCl + [H] | 4.373 |
| C-N | CS(=O)(=O)C(CF)C([NH])=O + [CH2]Cl | 4.285 |
| C-H | CS(=O)(=O)[C](CF)C(=O)NCCl + [H] | 4.238 |
| C-H | CS(=O)(=O)C(CF)C(=O)N[CH]Cl + [H] | 4.170 |
| C-C | CS(=O)(=O)[CH]CF + O=[C]NCCl | 3.959 |
| C-C | CS(=O)(=O)[CH]C(=O)NCCl + [CH2]F | 3.903 |
| C-Cl | [CH2]NC(=O)C(CF)S(C)(=O)=O + [Cl] | 3.387 |
| C-S | [CH3] + O=C(NCCl)C(CF)[S](=O)=O | 3.221 |
| C-S | C[S](=O)=O + O=C([CH]CF)NCCl | 2.885 |

C1CC2CNCOC2O1

| bond | radicals formed | bond dissociation enthalpy (eV) |
| --- | --- | --- |
| C-H | C1C[C]2CNCOC2O1 + [H] | 4.300 |
| C-H | [CH]1COC2OCNCC12 + [H] | 4.268 |
| C-H | [CH]1NCC2CCOC2O1 + [H] | 4.265 |
| N-H | C1CC2C[N]COC2O1 + [H] | 4.193 |
| C-H | C1CC2CNCO[C]2O1 + [H] | 4.175 |
| C-H | [CH]1CC2CNCOC2O1 + [H] | 4.121 |
| C-H | [CH]1NCOC2OCCC12 + [H] | 4.085 |

CN(C)C(=O)CCC(=O)c1ccc(C#N)cc1

| bond | radicals formed | bond dissociation enthalpy (eV) |
| --- | --- | --- |
| C-C | CN(C)C(=O)CCC(=O)c1cc[c]cc1 + [C]#N | 5.781 |
| C-H | CN(C)C(=O)CCC(=O)c1c[c]c(C#N)cc1 + [H] | 4.959 |
| C-H | CN(C)C(=O)CCC(=O)c1[c]cc(C#N)cc1 + [H] | 4.918 |
| C-C | CN(C)C(=O)CC[C]=O + N#Cc1cc[c]cc1 | 4.291 |
| C-H | CN(C)C(=O)[CH]CC(=O)c1ccc(C#N)cc1 + [H] | 4.118 |
| C-H | CN(C)C(=O)C[CH]C(=O)c1ccc(C#N)cc1 + [H] | 4.016 |
| C-H | [CH2]N(C)C(=O)CCC(=O)c1ccc(C#N)cc1 + [H] | 4.005 |
| C-N | C[N]C + N#Cc1ccc(C(=O)CC[C]=O)cc1 | 4.004 |
| C-N | [CH3] + C[N]C(=O)CCC(=O)c1ccc(C#N)cc1 | 3.817 |
| C-C | [CH2]CC(=O)N(C)C + N#Cc1ccc([C]=O)cc1 | 3.799 |
| C-C | CN(C)[C]=O + [CH2]CC(=O)c1ccc(C#N)cc1 | 3.786 |
| C-C | [CH2]C(=O)N(C)C + [CH2]C(=O)c1ccc(C#N)cc1 | 3.624 |